Vibrations (computed, isolated molecules, harmonic)

O=CN(CCO)CC(F)(F)F, C5H8F3NO2:

Frequencies (harmonic, cm-1): 43, 54, 66, 104, 130, 202, 258, 266, 300, 311, 336, 392, 430, 535, 537, 542, 654, 739, 834, 848, 897, 959, 992, 1027, 1099, 1113, 1158, 1199, 1202, 1263, 1294, 1301, 1309, 1354, 1404, 1431, 1433, 1459, 1463, 1476, 1496, 1525, 1755, 2995, 3026, 3076, 3085, 3090, 3143, 3150, 3865
Zero-point energy: 89.5 kcal/mol
Entropy at 298.15 K (vibrations below 60 cm^-1 counted as 60): 444.8 J/(mol K)
Rotational constants (GHz): 1.539, 0.733, 0.583

OCCCC(Cl)Cl, C4H8Cl2O:

Frequencies (harmonic, cm-1): 56, 106, 133, 212, 264, 302, 327, 364, 399, 506, 662, 775, 839, 890, 936, 992, 1057, 1113, 1127, 1165, 1234, 1265, 1291, 1335, 1386, 1393, 1399, 1430, 1480, 1485, 1520, 3024, 3041, 3045, 3080, 3094, 3101, 3183, 3831
Zero-point energy: 75.5 kcal/mol
Entropy at 298.15 K (vibrations below 60 cm^-1 counted as 60): 382.4 J/(mol K)
Rotational constants (GHz): 2.478, 1.064, 0.920

O=C(CC(=O)[N+](=O)[O-])OC(F)(F)F, C4H2F3NO5:

Frequencies (harmonic, cm-1): 19, 36, 59, 80, 104, 125, 193, 269, 294, 383, 388, 429, 434, 497, 559, 567, 614, 639, 663, 729, 819, 846, 886, 963, 977, 1102, 1182, 1223, 1239, 1282, 1307, 1357, 1376, 1444, 1637, 1856, 1905, 3092, 3155
Zero-point energy: 49.6 kcal/mol
Entropy at 298.15 K (vibrations below 60 cm^-1 counted as 60): 460.3 J/(mol K)
Rotational constants (GHz): 1.914, 0.409, 0.384

CSc1ccc(OC(C)=O)cc1, C9H10O2S:

Frequencies (harmonic, cm-1): 6, 28, 55, 68, 89, 141, 165, 203, 269, 303, 374, 416, 420, 434, 525, 596, 599, 641, 696, 730, 740, 812, 833, 860, 931, 964, 976, 978, 994, 1029, 1036, 1071, 1113, 1123, 1184, 1240, 1250, 1301, 1321, 1357, 1409, 1428, 1475, 1480, 1487, 1490, 1528, 1626, 1641, 1824, 3050, 3068, 3143, 3145, 3149, 3184, 3190, 3196, 3211, 3214
Zero-point energy: 106.9 kcal/mol
Entropy at 298.15 K (vibrations below 60 cm^-1 counted as 60): 471.4 J/(mol K)
Rotational constants (GHz): 2.587, 0.357, 0.336

C/C(=C/Cc1ccccc1)C(N)=O, C11H13NO:

Frequencies (harmonic, cm-1): 21, 44, 57, 87, 172, 176, 247, 253, 271, 293, 315, 367, 411, 447, 470, 552, 577, 601, 618, 629, 710, 731, 745, 775, 804, 865, 901, 904, 947, 993, 1008, 1018, 1026, 1050, 1071, 1092, 1102, 1117, 1168, 1173, 1200, 1210, 1265, 1295, 1329, 1346, 1370, 1413, 1431, 1482, 1483, 1489, 1502, 1531, 1628, 1631, 1652, 1703, 1749, 3040, 3042, 3086, 3110, 3136, 3140, 3170, 3176, 3188, 3196, 3208, 3583, 3723
Zero-point energy: 136.3 kcal/mol
Entropy at 298.15 K (vibrations below 60 cm^-1 counted as 60): 465.6 J/(mol K)
Rotational constants (GHz): 1.731, 0.420, 0.407

O=S(=O)(NC1CCC1)c1cccnn1, C8H11N3O2S:

Frequencies (harmonic, cm-1): 24, 47, 60, 112, 123, 170, 208, 261, 295, 320, 350, 368, 406, 425, 470, 518, 566, 618, 634, 652, 758, 763, 788, 792, 824, 924, 929, 939, 953, 973, 1004, 1019, 1026, 1060, 1064, 1095, 1134, 1156, 1174, 1180, 1198, 1204, 1230, 1242, 1253, 1255, 1276, 1289, 1348, 1408, 1412, 1455, 1479, 1483, 1494, 1521, 1597, 1608, 3053, 3060, 3079, 3120, 3133, 3140, 3151, 3198, 3213, 3228, 3592
Zero-point energy: 122.8 kcal/mol
Entropy at 298.15 K (vibrations below 60 cm^-1 counted as 60): 470.1 J/(mol K)
Rotational constants (GHz): 1.021, 0.472, 0.355